A distorted molecule, calculated positions (Å) and forces (eV/Å, ±0.009). Atoms in the order of the SMILES, hydrogens last

## O=C(/C=C(\O)S)Cc1cccs1

Energy above the relaxed shape: 10.532 eV

| atom | x (Å) | y (Å) | z (Å) | Fx (eV/Å) | Fy (eV/Å) | Fz (eV/Å) |
| --- | --- | --- | --- | --- | --- | --- |
| O1 | -0.874 | -0.310 | -2.622 | -0.081 | -1.090 | -2.875 |
| C2 | -0.546 | -0.150 | -1.443 | 0.423 | 3.551 | 3.738 |
| C3 | 0.715 | 0.394 | -1.068 | -1.539 | -1.248 | -10.569 |
| C4 | 1.731 | 0.490 | -2.367 | -5.827 | -1.365 | 7.586 |
| O5 | 1.470 | 0.017 | -3.462 | -2.567 | -0.804 | -3.508 |
| S6 | 3.232 | 0.882 | -1.915 | 0.012 | 4.398 | 12.622 |
| C7 | -1.815 | -0.008 | -0.289 | 13.319 | 11.174 | 4.387 |
| C8 | -1.100 | -0.083 | 1.103 | -4.295 | -13.846 | -14.601 |
| C9 | -0.880 | 0.707 | 1.895 | 4.119 | 6.809 | 16.374 |
| C10 | -0.474 | 0.093 | 3.355 | 1.017 | -6.375 | -8.505 |
| C11 | -0.055 | -1.293 | 3.068 | -0.974 | 4.260 | 3.375 |
| S12 | -0.449 | -2.054 | 1.678 | -1.191 | 2.513 | -2.604 |
| H13 | 1.137 | 0.464 | -0.220 | 2.634 | 0.661 | 5.957 |
| H14 | 0.294 | -0.229 | -3.455 | 0.758 | 0.360 | 1.564 |
| H15 | 3.469 | 0.608 | -2.933 | 4.674 | -3.179 | -13.036 |
| H16 | -2.239 | -0.700 | -0.542 | -9.474 | -12.914 | -4.084 |
| H17 | -2.150 | 0.994 | -0.406 | -0.793 | 0.405 | -0.383 |
| H18 | -1.232 | 1.607 | 2.132 | -1.228 | 3.941 | -0.346 |
| H19 | -0.319 | 0.581 | 4.182 | 0.920 | 2.774 | 4.299 |
| H20 | 0.420 | -1.921 | 3.794 | 0.095 | -0.025 | 0.612 |

Bond to hydrogen, length, relaxed length, force on H away from its neighbour:
C3–H13 0.950 1.078 6.538
O5–H14 1.201 1.011 -0.807
S6–H15 1.081 1.338 14.113
C7–H16 0.850 1.089 16.453
C7–H17 1.063 1.094 0.674
C9–H18 0.995 1.081 3.917
C10–H19 0.973 1.079 5.193
C11–H20 1.071 1.077 0.472